## Tautomeric equilibria, calculated (isolated molecules, 298.15 K, ±0.5 kcal/mol)

tautomer A: tautomer B; ΔH (A to B) (kcal/mol); ΔG (A to B) (kcal/mol)
- CC(=O)C=C(O)OCBr: CC(=O)CC(=O)OCBr; -7.4; -8.2
- CC(O)=CC(=O)OCBr: CC(=O)CC(=O)OCBr; 1.0; 0.1
- C=C(O)C=C(O)OCBr: CC(=O)CC(=O)OCBr; -27.8; -28.8
- C=C(O)CC(=O)OCBr: CC(=O)CC(=O)OCBr; -10.1; -11.1
- COC(O)=C1CCCCO1: COC(=O)C1CCCCO1; -23.3; -23.0
- COC(=O)CC=C(O)c1ccc([N+](=O)[O-])cc1: COC(=O)CCC(=O)c1ccc([N+](=O)[O-])cc1; -7.5; -7.9
- COC(O)=CC=C(O)c1ccc([N+](=O)[O-])cc1: COC(=O)CCC(=O)c1ccc([N+](=O)[O-])cc1; -30.4; -30.2
- COC(O)=CCC(=O)c1ccc([N+](=O)[O-])cc1: COC(=O)CCC(=O)c1ccc([N+](=O)[O-])cc1; -25.1; -25.1
- CN(C)C1=C(N)OC(=O)C1: CN(C)c1cc(O)oc1N; 12.8; 12.6
- CN(C)C1C=C(O)OC1=N: CN(C)c1cc(O)oc1N; 0.4; -0.3
- CN(C)C1CC(=O)OC1=N: CN(C)c1cc(O)oc1N; 21.8; 21.0